**Tautomers, computed (gas phase, 298.15 K, ±0.5 kcal/mol)**

| tautomer A | tautomer B | ΔH (A to B) (kcal/mol) | ΔG (A to B) (kcal/mol) | B at equilibrium (%) |
| --- | --- | --- | --- | --- |
| CC(=O)Oc1ccc(C2CO2)s1 | C=C(O)Oc1ccc(C2CO2)s1 | 26.3 | 26.8 | <1 |
| CC(=O)Oc1ccc(C=O)s1 | C=C(O)Oc1ccc(C=O)s1 | 25.8 | 26.2 | <1 |
| CC(=O)Oc1ccc(CF)s1 | C=C(O)Oc1ccc(CF)s1 | 26.2 | 26.6 | <1 |
| CC(=O)Oc1ccc(N(C)C)s1 | C=C(O)Oc1ccc(N(C)C)s1 | 26.0 | 26.6 | <1 |
| CC(=O)Oc1ccc(S(C)(=O)=O)s1 | C=C(O)Oc1ccc(S(C)(=O)=O)s1 | 26.2 | 26.7 | <1 |
| 2-acetoxythiophene, CC(=O)Oc1cccs1 | C=C(O)Oc1cccs1 | 26.0 | 26.3 | <1 |